Bond lengths and angles (calculated, isolated molecules, atoms numbered as in the SMILES, hydrogens last):

Cc1nnc(C(C)C)o1

bond: length (Å)
C1-C2: 1.478
C2:N3: 1.287
N3:N4: 1.405
N4:C5: 1.287
C5-C6: 1.488
C6-C7: 1.529
C6-C8: 1.522
C5:O9: 1.363
O9:C2: 1.359

angle: value (degrees)
C1-C2-N3: 128.5
C1-C2-O9: 118.8
N3-C2-O9: 112.8
C2-N3-N4: 106.1
N3-N4-C5: 106.2
N4-C5-C6: 129.1
N4-C5-O9: 112.5
C6-C5-O9: 118.4
C5-C6-C7: 110.2
C5-C6-C8: 110.3
C7-C6-C8: 111.6
C5-O9-C2: 102.4

C#CCC[C@H](C=O)c1ccncc1

bond: length (Å)
C1#C2: 1.206
C2-C3: 1.462
C3-C4: 1.530
C4-C5: 1.525
C5-C6: 1.513
C6=O7: 1.206
C5-C8: 1.510
C8:C9: 1.390
C9:C10: 1.391
C10:N11: 1.334
N11:C12: 1.336
C12:C13: 1.389
C13:C8: 1.394

angle: value (degrees)
C1-C2-C3: 178.2
C2-C3-C4: 112.5
C3-C4-C5: 112.6
C4-C5-C6: 111.7
C4-C5-C8: 112.6
C6-C5-C8: 108.9
C5-C6-O7: 124.4
C5-C8-C9: 121.7
C5-C8-C13: 120.8
C9-C8-C13: 117.4
C8-C9-C10: 119.1
C9-C10-N11: 123.8
C10-N11-C12: 116.7
N11-C12-C13: 123.8

C=C[C@H](O/C=C\O)c1ccncc1

bond: length (Å)
C1=C2: 1.330
C2-C3: 1.497
C3-O4: 1.426
O4-C5: 1.380
C5=C6: 1.332
C6-O7: 1.357
C3-C8: 1.514
C8:C9: 1.390
C9:C10: 1.389
C10:N11: 1.336
N11:C12: 1.335
C12:C13: 1.391
C13:C8: 1.390

angle: value (degrees)
C1-C2-C3: 123.2
C2-C3-O4: 107.1
C2-C3-C8: 110.4
O4-C3-C8: 111.4
C3-O4-C5: 113.7
O4-C5-C6: 118.2
C5-C6-O7: 123.7
C3-C8-C9: 120.5
C3-C8-C13: 121.6
C9-C8-C13: 117.8
C8-C9-C10: 119.0
C9-C10-N11: 123.8
C10-N11-C12: 116.7
N11-C12-C13: 124.0

O=N[C@H](CB(O)O)c1ccco1

bond: length (Å)
O1=N2: 1.203
N2-C3: 1.510
C3-C4: 1.526
C4-B5: 1.583
B5-O6: 1.363
B5-O7: 1.360
C3-C8: 1.484
C8:C9: 1.360
C9:C10: 1.432
C10:C11: 1.354
C11:O12: 1.359
O12:C8: 1.362

angle: value (degrees)
O1-N2-C3: 112.8
N2-C3-C4: 106.7
N2-C3-C8: 107.9
C4-C3-C8: 113.6
C3-C4-B5: 115.6
C4-B5-O6: 125.2
C4-B5-O7: 116.9
O6-B5-O7: 118.0
C3-C8-C9: 132.5
C3-C8-O12: 117.4
C9-C8-O12: 110.1
C8-C9-C10: 106.4
C9-C10-C11: 105.9
C10-C11-O12: 110.8

C=CCCC(=O)OC=C

bond: length (Å)
C1=C2: 1.332
C2-C3: 1.498
C3-C4: 1.525
C4-C5: 1.503
C5=O6: 1.201
C5-O7: 1.360
O7-C8: 1.381
C8=C9: 1.325

angle: value (degrees)
C1-C2-C3: 124.0
C2-C3-C4: 112.4
C3-C4-C5: 112.8
C4-C5-O6: 126.0
C4-C5-O7: 110.2
O6-C5-O7: 123.8
C5-O7-C8: 117.1
O7-C8-C9: 119.6

C[Si](C)(C)[C@H]1Cc2nnc(O)nc2[C@H]1/N=N/c1nnsn1

bond: length (Å)
C1-Si2: 1.863
Si2-C3: 1.868
Si2-C4: 1.869
Si2-C5: 1.896
C5-C6: 1.552
C6-C7: 1.499
C7:N8: 1.318
N8:N9: 1.338
N9:C10: 1.330
C10-O11: 1.334
C10:N12: 1.341
N12:C13: 1.312
C13-C14: 1.509
C14-N15: 1.468
N15=N16: 1.245
N16-C17: 1.418
C17:N18: 1.371
N18:N19: 1.291
N19:S20: 1.661
S20:N21: 1.612
C14-C5: 1.549
N21:C17: 1.315
C13:C7: 1.399

angle: value (degrees)
C1-Si2-C3: 111.2
C1-Si2-C4: 109.5
C1-Si2-C5: 111.7
C3-Si2-C4: 109.8
C3-Si2-C5: 108.5
C4-Si2-C5: 106.0
Si2-C5-C6: 115.1
Si2-C5-C14: 118.3
C6-C5-C14: 105.8
C5-C6-C7: 102.7
C6-C7-N8: 127.4
C6-C7-C13: 111.1
N8-C7-C13: 121.5
C7-N8-N9: 116.8